Computed conformers of C#CC/C(=C/C=C)C(=O)C(C)(C)C (gas phase, atoms numbered as in the SMILES, hydrogens last, ±0.004 eV)

| conformer | shape | relative energy (eV) |
| --- | --- | --- |
| 1 | C2-C3-C4-C5 -3°; C4-C5-C6-C7 -178°; C3-C4-C8-O9 79°; C4-C8-C10-C11 -135° | 0.000 |
| 2 | C2-C3-C4-C5 -116°; C4-C5-C6-C7 -178°; C3-C4-C8-O9 67°; C4-C8-C10-C11 -128° | 0.000 |
| 3 | C2-C3-C4-C5 123°; C4-C5-C6-C7 -177°; C3-C4-C8-O9 119°; C4-C8-C10-C11 -35° | 0.025 |